Conformers, calculated (isolated molecules, atoms numbered as in the SMILES, hydrogens last, machine-learned potential, ±0.004 eV)

**C=CC/C=C(\O)CCC(C)=O**

conformer: shape | energy above the lowest (eV)
1: C1-C2-C3-C4 117°; C2-C3-C4-C5 115°; C4-C5-O6-H18 177°; C4-C5-C7-C8 -113°; C5-C7-C8-C9 -80°; hydrogen bond O6-H···O11 1.83 Å | 0.000
2: C1-C2-C3-C4 118°; C2-C3-C4-C5 111°; C4-C5-O6-H18 -179°; C4-C5-C7-C8 114°; C5-C7-C8-C9 80°; hydrogen bond O6-H···O11 1.84 Å | 0.000
3: C1-C2-C3-C4 7°; C2-C3-C4-C5 -114°; C4-C5-O6-H18 178°; C4-C5-C7-C8 -112°; C5-C7-C8-C9 -79°; hydrogen bond O6-H···O11 1.85 Å | 0.008
4: C1-C2-C3-C4 8°; C2-C3-C4-C5 -115°; C4-C5-O6-H18 -177°; C4-C5-C7-C8 113°; C5-C7-C8-C9 80°; hydrogen bond O6-H···O11 1.83 Å | 0.011
5: C1-C2-C3-C4 -122°; C2-C3-C4-C5 54°; C4-C5-O6-H18 -12°; C4-C5-C7-C8 117°; C5-C7-C8-C9 179° | 0.074

**C=CCC(=O)O[C@@H](C)CC(C)=O**

1: C1-C2-C3-C4 130°; C2-C3-C4-O5 20°; C3-C4-O6-C7 -176°; C4-O6-C7-C8 159°; O6-C7-C9-C10 169° | 0.000
2: C1-C2-C3-C4 -130°; C2-C3-C4-O5 -20°; C3-C4-O6-C7 179°; C4-O6-C7-C8 161°; O6-C7-C9-C10 171° | 0.005
3: C1-C2-C3-C4 130°; C2-C3-C4-O5 8°; C3-C4-O6-C7 177°; C4-O6-C7-C8 84°; O6-C7-C9-C10 66° | 0.014
4: C1-C2-C3-C4 131°; C2-C3-C4-O5 17°; C3-C4-O6-C7 -176°; C4-O6-C7-C8 81°; O6-C7-C9-C10 170° | 0.024
5: C1-C2-C3-C4 -129°; C2-C3-C4-O5 -17°; C3-C4-O6-C7 179°; C4-O6-C7-C8 82°; O6-C7-C9-C10 169° | 0.025

**CN(C)c1nsnc1S(=O)(=O)NB(O)O**

1: C1-N2-C4-N5 22°; N7-C8-S9-O10 124°; C8-S9-N12-B13 95°; S9-N12-B13-O14 9°; N12-B13-O14-H23 1°; hydrogen bond O14-H···O11 1.94 Å | 0.000
2: C1-N2-C4-N5 125°; N7-C8-S9-O10 37°; C8-S9-N12-B13 89°; S9-N12-B13-O14 5°; N12-B13-O14-H23 3°; hydrogen bond O14-H···O10 1.98 Å | 0.086
3: C1-N2-C4-N5 -125°; N7-C8-S9-O10 108°; C8-S9-N12-B13 54°; S9-N12-B13-O14 0°; N12-B13-O14-H23 177° | 0.353

**NCCOC(=O)NCC(N)=O**

1: H12-N1-C2-C3 -178°; N1-C2-C3-O4 -57°; C2-C3-O4-C5 93°; C3-O4-C5-O6 12°; O4-C5-N7-C8 -179°; hydrogen bond N10-H···O6 2.06 Å | 0.000
2: H12-N1-C2-C3 171°; N1-C2-C3-O4 -63°; C2-C3-O4-C5 166°; C3-O4-C5-O6 5°; O4-C5-N7-C8 15°; hydrogen bond N10-H···N1 2.24 Å | 0.020
3: H12-N1-C2-C3 -60°; N1-C2-C3-O4 -180°; C2-C3-O4-C5 179°; C3-O4-C5-O6 -1°; O4-C5-N7-C8 -179°; hydrogen bond N10-H···O6 2.06 Å | 0.025
4: H12-N1-C2-C3 61°; N1-C2-C3-O4 60°; C2-C3-O4-C5 84°; C3-O4-C5-O6 3°; O4-C5-N7-C8 -178° | 0.029
5: H12-N1-C2-C3 -169°; N1-C2-C3-O4 -179°; C2-C3-O4-C5 178°; C3-O4-C5-O6 -1°; O4-C5-N7-C8 -179°; hydrogen bond N10-H···O6 2.06 Å | 0.031

**COC[C@@H](O)COC(F)(F)F**

1: C1-O2-C3-C4 177°; O2-C3-C4-O5 -56°; C3-C4-O5-H18 41°; C3-C4-C6-O7 61°; C4-C6-O7-C8 177°; hydrogen bond O5-H···O2 2.21 Å | 0.000
2: C1-O2-C3-C4 -179°; O2-C3-C4-O5 56°; C3-C4-O5-H18 -45°; C3-C4-C6-O7 62°; C4-C6-O7-C8 178°; hydrogen bond O5-H···O2 2.21 Å | 0.020
3: C1-O2-C3-C4 -177°; O2-C3-C4-O5 58°; C3-C4-O5-H18 -45°; C3-C4-C6-O7 62°; C4-C6-O7-C8 105°; hydrogen bond O5-H···O2 2.24 Å | 0.045
4: C1-O2-C3-C4 175°; O2-C3-C4-O5 -60°; C3-C4-O5-H18 47°; C3-C4-C6-O7 170°; C4-C6-O7-C8 177°; hydrogen bond O5-H···O2 2.29 Å | 0.069

**ON[C@@H]1CC[C@H](F)C[C@@H](NC[C@H]2CCCSC2)N1**

1: H19-O1-N2-C3 -132°; O1-N2-C3-C4 -165°; C8-C9-N10-C11 -167°; C9-N10-C11-C12 106°; N10-C11-C12-C13 -60°; C11 on C12 equatorial | 0.000
2: H19-O1-N2-C3 -126°; O1-N2-C3-C4 -53°; C8-C9-N10-C11 -158°; C9-N10-C11-C12 87°; N10-C11-C12-C13 65°; C11 on C12 equatorial | 0.048
3: H19-O1-N2-C3 127°; O1-N2-C3-C4 -68°; C8-C9-N10-C11 -164°; C9-N10-C11-C12 93°; N10-C11-C12-C13 -60°; C11 on C12 equatorial | 0.054
4: H19-O1-N2-C3 127°; O1-N2-C3-C4 170°; C8-C9-N10-C11 -70°; C9-N10-C11-C12 -49°; N10-C11-C12-C13 180° | 0.067
5: H19-O1-N2-C3 125°; O1-N2-C3-C4 -177°; C8-C9-N10-C11 -80°; C9-N10-C11-C12 180°; N10-C11-C12-C13 174°; C11 on C12 equatorial | 0.129